Deprotonation enthalpies (calculated, gas phase, 298.15 K, ±1.8 kJ/mol)

**O=C(O)OCB(O)O**

| ion formed | atom | deprotonation enthalpy (kJ/mol) |
| --- | --- | --- |
| O=C([O-])OCB(O)O | O | 1378.1 |
| O=C(O)OCB([O-])O | O | 1481.6 |

**C#CC(C)CBr**

| ion formed | atom | deprotonation enthalpy (kJ/mol) |
| --- | --- | --- |
| [C-]#CC(C)CBr | C | 1554.0 |